Distorted molecules, calculated forces (eV/Å, ±0.009) and positions (Å). Atoms in the order of the SMILES, hydrogens last

CNC(=S)NC(=O)OC

Energy above the relaxed shape: 2.441 eV

atom Fx Fy Fz x y z
C1 2.904 -0.330 3.603 0.941 0.363 2.970
N2 -2.947 -0.464 -4.541 0.576 0.111 1.665
C3 3.227 0.106 2.933 1.377 0.245 0.587
S4 -2.285 -0.128 -0.255 3.104 0.481 0.727
N5 0.625 0.526 1.914 0.876 0.081 -0.666
C6 -6.906 -2.221 1.342 -0.341 -0.088 -1.045
O7 4.402 1.193 -2.801 -1.390 -0.292 -0.268
O8 -3.032 -0.909 1.021 -0.399 -0.195 -2.394
C9 0.166 6.012 -4.311 -1.805 -0.573 -2.754
H10 -2.262 2.972 -0.923 1.814 -0.516 3.339
H11 -0.043 -0.542 -0.611 0.108 0.301 3.682
H12 0.358 -1.857 -0.391 1.263 1.460 3.127
H13 1.749 0.359 0.949 -0.441 -0.079 1.340
H14 2.000 0.220 -1.690 1.521 0.144 -1.374
H15 -0.758 -4.008 2.596 -2.279 -1.406 -2.508
H16 2.120 -1.393 0.148 -2.602 0.284 -2.589
H17 0.684 0.467 1.016 -1.816 -0.681 -3.878

CC(C)(C)[C@H](O)CC(=O)C[C@@H]1CO1

Energy above the relaxed shape: 0.509 eV

atom Fx Fy Fz x y z
C1 -0.039 0.965 0.822 -3.193 0.549 -1.168
C2 -0.789 -1.018 0.027 -1.976 0.726 -0.212
C3 -0.693 0.622 -1.817 -1.241 1.996 -0.537
C4 0.965 -0.935 -0.930 -2.502 0.772 1.243
C5 -1.136 0.084 1.261 -1.036 -0.488 -0.456
O6 -1.064 2.690 0.811 -1.801 -1.696 -0.206
C7 -0.271 -1.383 -3.440 0.220 -0.448 0.437
C8 0.366 1.811 1.286 1.131 -1.618 0.073
O9 -0.554 -1.271 -1.090 0.822 -2.519 -0.642
C10 1.318 -0.789 0.592 2.503 -1.541 0.673
C11 -0.879 0.300 -0.753 3.430 -0.710 -0.180
C12 1.703 -0.004 0.982 4.423 0.185 0.359
O13 -1.098 0.357 -0.017 3.231 0.726 -0.093
H14 0.378 -0.948 -0.227 -3.841 1.460 -1.033
H15 -0.201 -0.186 -0.032 -2.833 0.545 -2.198
H16 0.335 0.570 -0.286 -3.758 -0.370 -0.922
H17 0.813 0.087 0.472 -0.463 2.218 0.152
H18 -0.220 0.191 1.124 -0.840 1.945 -1.594
H19 0.271 -0.373 -0.099 -1.942 2.852 -0.496
H20 0.146 0.136 0.333 -2.988 -0.186 1.439
H21 -0.359 -0.092 0.168 -1.654 0.952 1.913
H22 -0.461 0.645 0.155 -3.221 1.553 1.336
H23 0.558 0.103 -0.274 -0.807 -0.484 -1.513
H24 1.572 -2.127 -0.756 -1.240 -2.374 -0.462
H25 0.591 0.803 -0.065 0.769 0.449 0.285
H26 -0.715 -0.152 2.406 -0.008 -0.540 1.435
H27 -0.334 0.735 0.060 2.921 -2.577 0.715
H28 -0.108 -0.215 -0.482 2.493 -1.107 1.691
H29 0.104 -0.467 0.015 3.515 -0.972 -1.224
H30 -0.148 -0.243 0.148 5.300 0.470 -0.224
H31 -0.052 0.103 -0.395 4.573 0.179 1.447